# Enthalpies of isomers of C12H18O, calculated (gas phase, 298.15 K, from a machine-learned potential, ±1 kJ/mol)

isomer: ΔH relative to the lowest isomer listed (kJ/mol)
C=C[C@H](OC/C=C/C1CC1)C1CC1: 0.0
C=C[C@H](OC/C=C\C1CC1)C1CC1: 3.8